Bond dissociation enthalpies (calculated, isolated molecules, 298.15 K, machine-learned potential, ±0.5 kcal/mol)

OC(CF)CF

bond,radicals formed,bond dissociation enthalpy (kcal/mol)
C-F,[CH2]C(O)CF + fluorine atom ([F]),112.3
O-H,[O]C(CF)CF + hydrogen atom ([H]),108.9
C-H,OC([CH]F)CF + hydrogen atom ([H]),101.1
C-O,hydroxyl radical ([OH]) + FC[CH]CF,97.0
C-H,O[C](CF)CF + hydrogen atom ([H]),93.9
C-C,O[CH]CF + [CH2]F,87.9

OC(CF)CS

bond,radicals formed,bond dissociation enthalpy (kcal/mol)
C-F,[CH2]C(O)CS + fluorine atom ([F]),112.6
O-H,[O]C(CF)CS + hydrogen atom ([H]),108.3
C-H,OC([CH]F)CS + hydrogen atom ([H]),101.0
C-O,hydroxyl radical ([OH]) + FC[CH]CS,95.9
C-H,OC([CH]S)CF + hydrogen atom ([H]),94.4
C-H,O[C](CF)CS + hydrogen atom ([H]),92.7
C-C,O[CH]CS + [CH2]F,87.2
S-H,OC(CF)C[S] + hydrogen atom ([H]),87.1
C-C,O[CH]CF + [CH2]S,80.9
C-S,[CH2]C(O)CF + sulfanyl radical ([SH]),75.6

OC(CS)CC(F)(F)F

bond,radicals formed,bond dissociation enthalpy (kcal/mol)
C-F,OC(CS)C[C](F)F + fluorine atom ([F]),126.7
O-H,[O]C(CS)CC(F)(F)F + hydrogen atom ([H]),108.6
C-H,OC([CH]C(F)(F)F)CS + hydrogen atom ([H]),102.6
C-C,[CH2]C(O)CS + F[C](F)F,100.6
C-H,OC([CH]S)CC(F)(F)F + hydrogen atom ([H]),95.3
C-O,hydroxyl radical ([OH]) + FC(F)(F)C[CH]CS,95.0
C-H,O[C](CS)CC(F)(F)F + hydrogen atom ([H]),93.1
C-C,O[CH]CS + [CH2]C(F)(F)F,87.7
S-H,OC(C[S])CC(F)(F)F + hydrogen atom ([H]),87.4
C-C,O[CH]CC(F)(F)F + [CH2]S,81.3
C-S,[CH2]C(O)CC(F)(F)F + sulfanyl radical ([SH]),76.9

OC(CS)CCc1ccccc1

bond,radicals formed,bond dissociation enthalpy (kcal/mol)
C-H,OC(CS)CCc1cc[c]cc1 + hydrogen atom ([H]),112.9
C-H,OC(CS)CCc1c[c]ccc1 + hydrogen atom ([H]),112.4
C-H,OC(CS)CCc1[c]cccc1 + hydrogen atom ([H]),112.3
O-H,[O]C(CS)CCc1ccccc1 + hydrogen atom ([H]),107.5
C-C,[CH2]CC(O)CS + phenyl radical ([c]1ccccc1),103.6
C-H,OC([CH]Cc1ccccc1)CS + hydrogen atom ([H]),101.3
C-O,hydroxyl radical ([OH]) + SC[CH]CCc1ccccc1,97.1
C-H,OC([CH]S)CCc1ccccc1 + hydrogen atom ([H]),95.9
C-H,O[C](CS)CCc1ccccc1 + hydrogen atom ([H]),92.7
C-H,OC(CS)C[CH]c1ccccc1 + hydrogen atom ([H]),89.8
C-C,O[CH]CS + [CH2]Cc1ccccc1,87.5
S-H,OC(C[S])CCc1ccccc1 + hydrogen atom ([H]),87.4
C-C,O[CH]CCc1ccccc1 + [CH2]S,82.7
C-C,[CH2]C(O)CS + benzyl radical ([CH2]c1ccccc1),79.4
C-S,[CH2]C(O)CCc1ccccc1 + sulfanyl radical ([SH]),77.3

OC(CS)CS

bond,radicals formed,bond dissociation enthalpy (kcal/mol)
O-H,[O]C(CS)CS + hydrogen atom ([H]),107.9
C-H,OC([CH]S)CS + hydrogen atom ([H]),95.8
C-O,hydroxyl radical ([OH]) + SC[CH]CS,95.5
C-H,O[C](CS)CS + hydrogen atom ([H]),91.7
S-H,OC(C[S])CS + hydrogen atom ([H]),87.0
C-C,O[CH]CS + [CH2]S,80.4
C-S,[CH2]C(O)CS + sulfanyl radical ([SH]),76.0

OC(Cc1ccccc1)Cc1ccccc1

bond,radicals formed,bond dissociation enthalpy (kcal/mol)
C-H,OC(Cc1cc[c]cc1)Cc1ccccc1 + hydrogen atom ([H]),112.9
C-H,OC(Cc1[c]cccc1)Cc1ccccc1 + hydrogen atom ([H]),112.6
C-H,OC(Cc1c[c]ccc1)Cc1ccccc1 + hydrogen atom ([H]),112.5
O-H,[O]C(Cc1ccccc1)Cc1ccccc1 + hydrogen atom ([H]),106.8
C-C,[CH2]C(O)Cc1ccccc1 + phenyl radical ([c]1ccccc1),104.4
C-O,hydroxyl radical ([OH]) + [CH](Cc1ccccc1)Cc1ccccc1,97.1
C-H,O[C](Cc1ccccc1)Cc1ccccc1 + hydrogen atom ([H]),94.5
C-H,OC([CH]c1ccccc1)Cc1ccccc1 + hydrogen atom ([H]),91.9
C-C,O[CH]Cc1ccccc1 + benzyl radical ([CH2]c1ccccc1),76.0

OCCC(O)CCl

bond,radicals formed,bond dissociation enthalpy (kcal/mol)
O-H,[O]C(CCl)CCO + hydrogen atom ([H]),108.1
O-H,[O]CCC(O)CCl + hydrogen atom ([H]),106.7
C-H,OC[CH]C(O)CCl + hydrogen atom ([H]),101.4
C-H,OCCC(O)[CH]Cl + hydrogen atom ([H]),99.4
C-O,OCC[CH]CCl + hydroxyl radical ([OH]),96.0
C-O,hydroxyl radical ([OH]) + [CH2]CC(O)CCl,95.7
C-H,O[CH]CC(O)CCl + hydrogen atom ([H]),94.7
C-H,OCC[C](O)CCl + hydrogen atom ([H]),91.4
C-C,[CH2]O + [CH2]C(O)CCl,89.1
C-C,[CH2]CO + O[CH]CCl,87.9
C-Cl,[CH2]C(O)CCO + chlorine atom ([Cl]),86.9
C-C,O[CH]CCO + [CH2]Cl,85.5

OCCC(O)Cc1ccccc1

bond,radicals formed,bond dissociation enthalpy (kcal/mol)
C-H,OCCC(O)Cc1cc[c]cc1 + hydrogen atom ([H]),112.9
C-H,OCCC(O)Cc1c[c]ccc1 + hydrogen atom ([H]),112.4
C-H,OCCC(O)Cc1[c]cccc1 + hydrogen atom ([H]),112.4
O-H,[O]C(CCO)Cc1ccccc1 + hydrogen atom ([H]),108.4
O-H,[O]CCC(O)Cc1ccccc1 + hydrogen atom ([H]),105.1
C-C,[CH2]C(O)CCO + phenyl radical ([c]1ccccc1),104.5
C-H,OC[CH]C(O)Cc1ccccc1 + hydrogen atom ([H]),100.5
C-O,OCC[CH]Cc1ccccc1 + hydroxyl radical ([OH]),97.3
C-H,O[CH]CC(O)Cc1ccccc1 + hydrogen atom ([H]),95.7
C-O,hydroxyl radical ([OH]) + [CH2]CC(O)Cc1ccccc1,95.2
C-H,OCC[C](O)Cc1ccccc1 + hydrogen atom ([H]),93.0
C-H,OCCC(O)[CH]c1ccccc1 + hydrogen atom ([H]),91.1
C-C,[CH2]O + [CH2]C(O)Cc1ccccc1,88.6
C-C,[CH2]CO + O[CH]Cc1ccccc1,88.6
C-C,O[CH]CCO + benzyl radical ([CH2]c1ccccc1),74.1